Interaction energies (computed, gas phase, molecules kept rigid in the shapes that they have in contact, zero with the same shapes far apart, ±0.1 kcal/mol)

O=[N+]([O-])/C=C/P and CBr, N···Br:

| distance (Å) | energy (kcal/mol) |
| --- | --- |
| 3.05 | -2.2 |
| 3.25 | -4.0 |
| 3.45 | -4.4 |
| 3.65 | -4.2 |
| 3.85 | -3.7 |
| 4.15 | -2.9 |
| 4.45 | -2.3 |
| 4.95 | -1.5 |
| 5.45 | -1.0 |
| 6.45 | -0.5 |
| 7.45 | -0.3 |
| 9.45 | -0.1 |

[OH-] and C=C, O···H:

| distance (Å) | energy (kcal/mol) |
| --- | --- |
| 1.45 | -4.6 |
| 1.65 | -9.3 |
| 1.85 | -10.3 |
| 2.05 | -9.7 |
| 2.25 | -8.6 |
| 2.55 | -6.8 |
| 2.85 | -5.2 |
| 3.35 | -3.4 |
| 3.85 | -2.3 |
| 4.85 | -1.1 |
| 5.85 | -0.5 |
| 7.85 | -0.2 |

NCNC(=O)O and C1CO1, H···O:

| distance (Å) | energy (kcal/mol) |
| --- | --- |
| 1.32 | -2.2 |
| 1.52 | -10.1 |
| 1.72 | -11.8 |
| 1.92 | -10.9 |
| 2.12 | -9.3 |
| 2.42 | -6.8 |
| 2.72 | -4.9 |
| 3.22 | -2.8 |
| 3.72 | -1.7 |
| 4.72 | -0.7 |
| 5.72 | -0.3 |
| 7.72 | -0.1 |

CC(=O)[O-] and [H][H], O···H:

| distance (Å) | energy (kcal/mol) |
| --- | --- |
| 1.82 | -1.3 |
| 2.02 | -2.6 |
| 2.22 | -2.9 |
| 2.42 | -2.8 |
| 2.62 | -2.5 |
| 2.92 | -1.9 |
| 3.22 | -1.5 |
| 3.72 | -0.9 |
| 4.22 | -0.6 |
| 5.22 | -0.3 |
| 6.22 | -0.2 |
| 8.22 | -0.1 |

C=C/C=C/CC and OC=O, C···H:

| distance (Å) | energy (kcal/mol) |
| --- | --- |
| 1.91 | -2.9 |
| 2.11 | -5.1 |
| 2.31 | -5.6 |
| 2.51 | -5.3 |
| 2.71 | -4.7 |
| 3.01 | -3.7 |
| 3.31 | -2.8 |
| 3.81 | -1.8 |
| 4.31 | -1.1 |
| 5.31 | -0.5 |
| 6.31 | -0.2 |
| 8.31 | -0.1 |

NCC[P@@H]CO and OC=O, N···H:

| distance (Å) | energy (kcal/mol) |
| --- | --- |
| 1.32 | -4.4 |
| 1.52 | -12.2 |
| 1.72 | -13.9 |
| 1.92 | -13.0 |
| 2.12 | -11.2 |
| 2.42 | -8.4 |
| 2.72 | -6.1 |
| 3.22 | -3.5 |
| 3.72 | -2.0 |
| 4.72 | -0.8 |
| 5.72 | -0.4 |
| 7.72 | -0.1 |